A relaxed molecule: calculated positions (bohr); atoms in the order of the SMILES, hydrogens last

atom x y z
C1 1.829 3.894 3.474
S2 0.404 5.614 0.893
C3 1.392 3.731 -1.771
O4 4.041 3.853 -2.189
C5 0.796 0.925 -1.583
O6 1.645 -0.294 -3.824
C7 -2.001 0.383 -1.326
C8 -2.522 -2.427 -1.065
C9 -1.712 -3.517 1.451
C10 -1.840 -6.350 1.695
O11 -1.004 -2.193 3.185
H12 1.654 5.104 5.127
H13 0.855 2.121 3.816
H14 3.821 3.567 3.091
H15 0.364 4.534 -3.377
H16 4.522 5.602 -2.203
H17 1.815 0.170 0.046
H18 3.360 0.244 -4.091
H19 -2.737 1.387 0.312
H20 -2.960 1.107 -3.002
H21 -4.542 -2.820 -1.256
H22 -1.592 -3.487 -2.570
H23 -3.679 -7.045 1.083
H24 -0.430 -7.196 0.452
H25 -1.475 -6.909 3.633

Bonds of each atom but hydrogen, with their lengths:
C1: S2 3.413, H12 2.056, H13 2.052, H14 2.055
S2: C1 3.413, C3 3.409
C3: S2 3.409, O4 2.685, C5 2.875, H15 2.069
O4: C3 2.685, H16 1.814
C5: C3 2.875, O6 2.689, C7 2.861, H17 2.064
O6: C5 2.689, H18 1.817
C7: C5 2.861, C8 2.870, H19 2.057, H20 2.062
C8: C7 2.870, C9 2.859, H21 2.067, H22 2.062
C9: C8 2.859, C10 2.846, O11 2.294
C10: C9 2.846, H23 2.059, H24 2.061, H25 2.050
O11: C9 2.294

Double bond: C9=O11

SMILES: CS[C@@H](O)[C@H](O)CCC(C)=O